Conformers (computed, gas phase, atoms numbered as in the SMILES, hydrogens last, ±0.004 eV):

COC(C=O)(CP(C)C)OC

conformer	shape	energy above the lowest (eV)
1	C1-O2-C3-C4 173°; O2-C3-C4-O5 -164°; O2-C3-C6-P7 -59°; C3-C6-P7-C8 -172°; O2-C3-O10-C11 63°	0.000
2	C1-O2-C3-C4 62°; O2-C3-C4-O5 12°; O2-C3-C6-P7 -77°; C3-C6-P7-C8 73°; O2-C3-O10-C11 -63°	0.030
3	C1-O2-C3-C4 -179°; O2-C3-C4-O5 -177°; O2-C3-C6-P7 89°; C3-C6-P7-C8 -173°; O2-C3-O10-C11 59°	0.043
4	C1-O2-C3-C4 173°; O2-C3-C4-O5 156°; O2-C3-C6-P7 -36°; C3-C6-P7-C8 -165°; O2-C3-O10-C11 -174°	0.060
5	C1-O2-C3-C4 64°; O2-C3-C4-O5 -129°; O2-C3-C6-P7 166°; C3-C6-P7-C8 74°; O2-C3-O10-C11 -63°	0.068

COC(C=O)(C[Si](C)(C)C)OC

conformer	shape	energy above the lowest (eV)
1	C1-O2-C3-C4 -173°; O2-C3-C4-O5 -178°; O2-C3-C6-Si7 49°; C3-C6-Si7-C8 47°; O2-C3-O11-C12 -62°	0.000
2	C1-O2-C3-C4 -166°; O2-C3-C4-O5 -155°; O2-C3-C6-Si7 46°; C3-C6-Si7-C8 163°; O2-C3-O11-C12 174°	0.025
3	C1-O2-C3-C4 178°; O2-C3-C4-O5 146°; O2-C3-C6-Si7 -112°; C3-C6-Si7-C8 -69°; O2-C3-O11-C12 -57°	0.052
4	C1-O2-C3-C4 65°; O2-C3-C4-O5 -151°; O2-C3-C6-Si7 -67°; C3-C6-Si7-C8 -75°; O2-C3-O11-C12 -66°	0.089
5	C1-O2-C3-C4 178°; O2-C3-C4-O5 -13°; O2-C3-C6-Si7 -109°; C3-C6-Si7-C8 172°; O2-C3-O11-C12 -55°	0.110